Computed bond dissociation enthalpy by substituent (isolated molecules, 298.15 K, from a machine-learned potential, ±2 kJ/mol)

substituent	molecule	product	bond dissociation enthalpy (kJ/mol)
methoxy	COCCCS(C)=O	COCC[CH]S(C)=O + [H]	413
formyl	CS(=O)CCCC=O	CS(=O)[CH]CCC=O + [H]	411
4-(trifluoromethyl)phenyl	CS(=O)CCCc1ccc(C(F)(F)F)cc1	CS(=O)[CH]CCc1ccc(C(F)(F)F)cc1 + [H]	413
carboxy	CS(=O)CCCC(=O)O	CS(=O)[CH]CCC(=O)O + [H]	414
4-chlorophenyl	CS(=O)CCCc1ccc(Cl)cc1	CS(=O)[CH]CCc1ccc(Cl)cc1 + [H]	413
cyclopropyl	CS(=O)CCCC1CC1	CS(=O)[CH]CCC1CC1 + [H]	410
4-nitrophenyl	CS(=O)CCCc1ccc([N+](=O)[O-])cc1	CS(=O)[CH]CCc1ccc([N+](=O)[O-])cc1 + [H]	415
bromo	CS(=O)CCCBr	CS(=O)[CH]CCBr + [H]	413
H	CCCS(C)=O	CC[CH]S(C)=O + [H]	412
dihydroxyboryl	CS(=O)CCCB(O)O	CS(=O)[CH]CCB(O)O + [H]	415

substituent	molecule	product	bond dissociation enthalpy (kJ/mol)
4-methylphenyl	Cc1ccc(C(=O)CC(=O)C2CCC2)cc1	Cc1ccc([C]=O)cc1 + [CH2]C(=O)C1CCC1	329
dimethylphosphino	CP(C)C(=O)CC(=O)C1CCC1	CP(C)[C]=O + [CH2]C(=O)C1CCC1	299
cyanomethyl	N#CCC(=O)CC(=O)C1CCC1	N#CC[C]=O + [CH2]C(=O)C1CCC1	343
H	O=CCC(=O)C1CCC1	[CH]=O + [CH2]C(=O)C1CCC1	320
dihydroxyboryl	O=C(CC(=O)C1CCC1)B(O)O	O=[C]B(O)O + [CH2]C(=O)C1CCC1	312
aminomethyl	NCC(=O)CC(=O)C1CCC1	NC[C]=O + [CH2]C(=O)C1CCC1	324

substituent	molecule	product	bond dissociation enthalpy (kJ/mol)
benzyl	NCC#CCCc1ccccc1	[C]#CCN + [CH2]Cc1ccccc1	523
nitro	NCC#CC[N+](=O)[O-]	[C]#CCN + [CH2][N+](=O)[O-]	502
acetoxy	CC(=O)OCC#CCN	[CH2]OC(C)=O + [C]#CCN	505
trifluoromethyl	NCC#CCC(F)(F)F	[C]#CCN + [CH2]C(F)(F)F	523
formyl	NCC#CCC=O	[C]#CCN + [CH2]C=O	484
H	CC#CCN	[CH3] + [C]#CCN	523
methoxy	COCC#CCN	[CH2]OC + [C]#CCN	496
methylthio	CSCC#CCN	[CH2]SC + [C]#CCN	483
ethyl	CCCC#CCN	[CH2]CC + [C]#CCN	519
aminomethyl	NCC#CCCN	[C]#CCN + [CH2]CN	523
dimethylamino	CN(C)CC#CCN	[CH2]N(C)C + [C]#CCN	482